Reaction enthalpies from bond strengths, calculated (isolated molecules, 298.15 K, bond dissociation enthalpies in kJ/mol, ±1.9 kJ/mol)

CC(C)(Br)CF + chlorine, ClCl -> CC(Br)(CF)CCl + hydrogen chloride, Cl; broken C-H in CC(C)(Br)CF 420, Cl-Cl in chlorine, ClCl 242; formed C-Cl in CC(Br)(CF)CCl 342, H-Cl in hydrogen chloride, Cl 431; ΔH 662 - 773 = -111 kJ/mol